Geometry, computed (gas phase, Å, at the energy minimum)

C=C(/C=C\C#CC)CC#N, C9H9N:

Rotational constants (GHz): 1.788, 0.816, 0.564

19
C=C(/C=C\C#CC)CC#N
C -1.005 -1.872 2.181
C -0.425 -1.046 1.299
C 0.951 -0.617 1.523
C 1.730 0.203 0.787
C 1.404 0.877 -0.423
C 1.208 1.485 -1.450
C 0.937 2.201 -2.691
C -1.151 -0.544 0.072
C -2.518 -1.049 -0.038
N -3.599 -1.448 -0.125
H -0.458 -2.214 3.048
H -2.021 -2.218 2.057
H 1.402 -1.027 2.418
H 2.735 0.380 1.151
H 1.637 1.901 -3.469
H -0.072 1.995 -3.043
H 1.034 3.275 -2.543
H -1.184 0.545 0.073
H -0.605 -0.827 -0.828

C=C(/C=C\C#CC)CC(C)=O, C10H12O:

Rotational constants (GHz): 1.509, 0.912, 0.665

23
C=C(/C=C\C#CC)CC(C)=O
C -2.344 -0.612 1.925
C -1.255 -0.698 1.141
C -0.009 -1.169 1.739
C 1.223 -1.253 1.193
C 1.608 -0.851 -0.114
C 1.983 -0.490 -1.207
C 2.353 -0.026 -2.538
C -1.348 -0.345 -0.319
C -0.742 0.985 -0.760
C -0.367 1.987 0.295
O -0.627 1.222 -1.943
H -3.296 -0.285 1.531
H -2.300 -0.871 2.974
H -0.099 -1.495 2.768
H 2.016 -1.647 1.816
H 3.249 0.590 -2.496
H 2.550 -0.870 -3.197
H 1.539 0.564 -2.956
H -0.898 -1.114 -0.944
H -2.403 -0.285 -0.597
H 0.410 1.570 0.936
H -0.016 2.899 -0.177
H -1.228 2.194 0.931

C=C(/C=C\C#CC)CCO, C9H12O:

Rotational constants (GHz): 1.781, 0.938, 0.655

22
C=C(/C=C\C#CC)CCO
C -2.763 -0.817 1.486
C -1.521 -0.584 1.028
C -0.494 -1.595 1.267
C 0.819 -1.589 0.954
C 1.569 -0.590 0.270
C 2.297 0.184 -0.311
C 3.154 1.135 -1.013
C -1.202 0.671 0.269
C -1.076 0.407 -1.229
O -0.520 1.515 -1.917
H -3.005 -1.730 2.014
H -3.554 -0.094 1.347
H -0.847 -2.476 1.790
H 1.397 -2.456 1.251
H 4.200 0.849 -0.923
H 3.040 2.137 -0.601
H 2.906 1.171 -2.074
H -0.261 1.091 0.626
H -1.980 1.415 0.438
H -2.062 0.245 -1.661
H -0.482 -0.493 -1.404
H 0.384 1.605 -1.606

C=C(/C=C/C#CC)N(C)C, C9H13N:

Rotational constants (GHz): 3.430, 0.504, 0.461

23
C=C(/C=C/C#CC)N(C)C
C -2.027 0.542 -1.775
C -1.115 -0.046 -0.975
C -0.150 0.794 -0.259
C 0.506 0.417 0.852
C 1.405 1.265 1.556
C 2.174 1.959 2.182
C 3.093 2.804 2.935
N -1.084 -1.426 -0.698
C -2.240 -2.175 -1.144
C 0.147 -2.092 -1.110
H -2.033 1.617 -1.871
H -2.783 -0.013 -2.305
H -0.009 1.795 -0.644
H 0.337 -0.574 1.254
H 3.600 2.228 3.707
H 2.558 3.620 3.417
H 3.849 3.234 2.280
H -3.148 -1.716 -0.761
H -2.165 -3.189 -0.755
H -2.309 -2.234 -2.239
H 1.013 -1.512 -0.808
H 0.200 -3.073 -0.640
H 0.180 -2.225 -2.199